**Computed conformers (isolated molecules, atoms numbered as in the SMILES, hydrogens last, from a machine-learned potential, ±0.1 kcal/mol)**

**CS[C@H]1C[C@@H](C(N)=O)C(=O)O1**

conformer: shape, relative energy (kcal/mol)
1: C1-S2-C3-C4 174°; C4-C5-C6-N7 161°; C5-C6-N7-H19 -175°; hydrogen bond N7-H···O10 2.04 Å, 0.00
2: C1-S2-C3-C4 -58°; C4-C5-C6-N7 162°; C5-C6-N7-H19 -20°; hydrogen bond N7-H···O10 2.05 Å, 0.70

**CS[C@H]1C[C@H](C(N)=O)OC1=O**

1: C1-S2-C3-C4 -176°; C4-C5-C6-N7 -117°; C5-C6-N7-H19 -5°, 0.00
2: C1-S2-C3-C4 172°; C4-C5-C6-N7 -123°; C5-C6-N7-H19 -8°, 1.16
3: C1-S2-C3-C4 -71°; C4-C5-C6-N7 -123°; C5-C6-N7-H19 -175°, 1.74
4: C1-S2-C3-C4 -61°; C4-C5-C6-N7 -114°; C5-C6-N7-H19 -178°, 2.78

**CS[C@H]1C[C@@H](C(N)=O)OC1=O**

1: C1-S2-C3-C4 172°; C4-C5-C6-N7 113°; C5-C6-N7-H19 5°, 0.00
2: C1-S2-C3-C4 -69°; C4-C5-C6-N7 112°; C5-C6-N7-H19 178°, 0.49
3: C1-S2-C3-C4 63°; C4-C5-C6-N7 112°; C5-C6-N7-H19 -180°, 1.38

**CS[C@H]1C[C@@H](C)C(=O)O1**

1: C1-S2-C3-C4 175°, 0.00
2: C1-S2-C3-C4 -60°, 0.90
3: C1-S2-C3-C4 70°, 3.41

**CS[C@H]1C[C@H](C)OC1=O**

1: C1-S2-C3-C4 -175°, 0.00
2: C1-S2-C3-C4 173°, 1.88
3: C1-S2-C3-C4 -73°, 2.50
4: C1-S2-C3-C4 76°, 2.76
5: C1-S2-C3-C4 -68°, 2.89

**CS[C@H]1C[C@@H](C2CC2)C(=O)O1**

1: C1-S2-C3-C4 175°; C4-C5-C6-C7 -85°, 0.00
2: C1-S2-C3-C4 176°; C4-C5-C6-C7 158°, 0.20
3: C1-S2-C3-C4 -59°; C4-C5-C6-C7 -158°, 0.88
4: C1-S2-C3-C4 -60°; C4-C5-C6-C7 158°, 1.02
5: C1-S2-C3-C4 -61°; C4-C5-C6-C7 39°, 1.25